**Conformers of CCS[C@@H]1S[C@@H]1OC(F)(F)F (calculated, isolated molecules, atoms numbered as in the SMILES, hydrogens last, ±0.4 kJ/mol)**

{"conformer": "1", "shape": "C1-C2-S3-C4 -68°; C2-S3-C4-S5 174°; S5-C6-O7-C8 91°; C6-O7-C8-F9 -61°", "energy_above_the_lowest_kj_per_mol": 0.0}
{"conformer": "2", "shape": "C1-C2-S3-C4 177°; C2-S3-C4-S5 157°; S5-C6-O7-C8 89°; C6-O7-C8-F9 58°", "energy_above_the_lowest_kj_per_mol": 1.1}
{"conformer": "3", "shape": "C1-C2-S3-C4 66°; C2-S3-C4-S5 154°; S5-C6-O7-C8 90°; C6-O7-C8-F9 178°", "energy_above_the_lowest_kj_per_mol": 1.3}
{"conformer": "4", "shape": "C1-C2-S3-C4 -63°; C2-S3-C4-S5 -64°; S5-C6-O7-C8 -177°; C6-O7-C8-F9 -64°", "energy_above_the_lowest_kj_per_mol": 1.8}
{"conformer": "5", "shape": "C1-C2-S3-C4 180°; C2-S3-C4-S5 -74°; S5-C6-O7-C8 -180°; C6-O7-C8-F9 58°", "energy_above_the_lowest_kj_per_mol": 3.2}